## Dissociation curves, computed (isolated molecules, molecules kept rigid in the shapes that they have in contact, zero with the same shapes far apart, machine-learned potential, ±0.1 kcal/mol)

### C=NC(=O)CS and CS (methanethiol), C···S

distance (Å)  interaction energy (kcal/mol)
3.00          -3.2
3.20          -5.2
3.40          -5.6
3.60          -5.4
3.80          -4.8
4.10          -3.8
4.40          -2.9
4.90          -1.9
5.40          -1.2
6.40          -0.6
7.40          -0.3
9.40          -0.1

### c1ccc2[nH]ccc2c1 (indole) and [H][H] (hydrogen), C···H

distance (Å)  interaction energy (kcal/mol)
2.50          -0.5
2.70          -1.0
2.90          -1.2
3.10          -1.1
3.30          -1.0
3.60          -0.7
3.90          -0.5
4.40          -0.3
4.90          -0.2
5.90          -0.1
6.90          0.0
8.90          0.0

### O (water) and Clc1ccccc1 (chlorobenzene), H···Cl

distance (Å)  interaction energy (kcal/mol)
2.14          -1.5
2.34          -3.0
2.54          -3.4
2.74          -3.2
2.94          -2.8
3.24          -2.1
3.54          -1.6
4.04          -0.9
4.54          -0.6
5.54          -0.3
6.54          -0.1
8.54          -0.1

### COC/C=C/Br and CSC (dimethyl sulfide), Br···H

distance (Å)  interaction energy (kcal/mol)
2.64          -3.0
2.84          -4.5
3.04          -4.9
3.24          -4.7
3.44          -4.2
3.74          -3.4
4.04          -2.6
4.54          -1.6
5.04          -1.0
6.04          -0.5
7.04          -0.2
9.04          -0.1

### CC/C=N/C[SiH3] and Fc1ccccc1 (fluorobenzene), N···C

distance (Å)  interaction energy (kcal/mol)
2.94          -2.1
3.14          -3.6
3.34          -4.0
3.54          -3.8
3.74          -3.4
4.04          -2.7
4.34          -2.0
4.84          -1.3
5.34          -0.8
6.34          -0.4
7.34          -0.2
9.34          -0.1

### C (methane) and C1CCOC1 (tetrahydrofuran), C···C

distance (Å)  interaction energy (kcal/mol)
3.28          -0.6
3.48          -1.6
3.68          -1.8
3.88          -1.7
4.08          -1.5
4.38          -1.1
4.68          -0.8
5.18          -0.4
5.68          -0.2
6.68          -0.1
7.68          0.0
9.68          0.0